**Bond dissociation enthalpy by substituent (computed, gas phase, 298.15 K, from a machine-learned potential, ±0.5 kcal/mol)**

{"substituent": "vinyl", "molecule": "C=CC(N)C(=O)NCSC", "product": "C=C[C](N)C(=O)NCSC + [H]", "bond_dissociation_enthalpy_kcal_per_mol": 73.1}
{"substituent": "formyl", "molecule": "CSCNC(=O)C(N)C=O", "product": "CSCNC(=O)[C](N)C=O + [H]", "bond_dissociation_enthalpy_kcal_per_mol": 77.2}
{"substituent": "acetyl", "molecule": "CSCNC(=O)C(N)C(C)=O", "product": "CSCNC(=O)[C](N)C(C)=O + [H]", "bond_dissociation_enthalpy_kcal_per_mol": 78.7}
{"substituent": "mercapto", "molecule": "CSCNC(=O)C(N)S", "product": "CSCNC(=O)[C](N)S + [H]", "bond_dissociation_enthalpy_kcal_per_mol": 82.5}
{"substituent": "H", "molecule": "CSCNC(=O)CN", "product": "CSCNC(=O)[CH]N + [H]", "bond_dissociation_enthalpy_kcal_per_mol": 82.7}
{"substituent": "methylsulfonyl", "molecule": "CSCNC(=O)C(N)S(C)(=O)=O", "product": "CSCNC(=O)[C](N)S(C)(=O)=O + [H]", "bond_dissociation_enthalpy_kcal_per_mol": 82.8}
{"substituent": "methyl", "molecule": "CSCNC(=O)C(C)N", "product": "CSCNC(=O)[C](C)N + [H]", "bond_dissociation_enthalpy_kcal_per_mol": 85.1}
{"substituent": "tert-butyl", "molecule": "CSCNC(=O)C(N)C(C)(C)C", "product": "CSCNC(=O)[C](N)C(C)(C)C + [H]", "bond_dissociation_enthalpy_kcal_per_mol": 85.8}
{"substituent": "benzyl", "molecule": "CSCNC(=O)C(N)Cc1ccccc1", "product": "CSCNC(=O)[C](N)Cc1ccccc1 + [H]", "bond_dissociation_enthalpy_kcal_per_mol": 86.2}
{"substituent": "acetoxy", "molecule": "CSCNC(=O)C(N)OC(C)=O", "product": "CSCNC(=O)[C](N)OC(C)=O + [H]", "bond_dissociation_enthalpy_kcal_per_mol": 86.8}
{"substituent": "bromo", "molecule": "CSCNC(=O)C(N)Br", "product": "CSCNC(=O)[C](N)Br + [H]", "bond_dissociation_enthalpy_kcal_per_mol": 86.8}
{"substituent": "fluoro", "molecule": "CSCNC(=O)C(N)F", "product": "CSCNC(=O)[C](N)F + [H]", "bond_dissociation_enthalpy_kcal_per_mol": 88.0}